Tautomeric equilibria, calculated (gas phase, 298.15 K, ±0.02 eV)

tautomer A	tautomer B	ΔH (A to B) (eV)	ΔG (A to B) (eV)	B at equilibrium (%)
C=C(C)C1CCC1C=C(O)O	C=C(C)C1CCC1CC(=O)O	-1.077	-1.053	>99
C=CC1CCC1NC(=C)O	C=CC1CCC1NC(C)=O	-1.049	-1.085	>99
CC#CC1CCC1=C(O)O	CC#CC1CCC1C(=O)O	-1.099	-1.093	>99
C=C(O)C1CCC1C(=O)O	CC(=O)C1CCC1C(=O)O	-0.419	-0.446	>99
C=C(O)C1CCC1=C(O)O	CC(=O)C1CCC1C(=O)O	-1.563	-1.568	>99
CC(O)=C1CCC1=C(O)O	CC(=O)C1CCC1C(=O)O	-1.359	-1.333	>99
CC(O)=C1CCC1C(=O)O	CC(=O)C1CCC1C(=O)O	-0.383	-0.385	>99